Computed bond lengths and angles (gas phase, atoms numbered as in the SMILES, hydrogens last)

**NC/C=C\n1nnc(/C=N\O)n1**

| bond | length (Å) |
| --- | --- |
| N1-C2 | 1.460 |
| C2-C3 | 1.510 |
| C3=C4 | 1.334 |
| C4-N5 | 1.409 |
| N5:N6 | 1.332 |
| N6:N7 | 1.302 |
| N7:C8 | 1.359 |
| C8-C9 | 1.454 |
| C9=N10 | 1.280 |
| N10-O11 | 1.387 |
| C8:N12 | 1.330 |
| N12:N5 | 1.324 |
| N1-H13 | 1.012 |
| N1-H14 | 1.011 |
| C2-H15 | 1.088 |
| C2-H16 | 1.089 |
| C3-H17 | 1.083 |
| C4-H18 | 1.078 |
| C9-H19 | 1.080 |
| O11-H20 | 0.961 |

| angle | value (degrees) |
| --- | --- |
| N1-C2-C3 | 115.9 |
| C2-C3-C4 | 128.6 |
| C3-C4-N5 | 125.1 |
| C4-N5-N6 | 121.0 |
| C4-N5-N12 | 125.1 |
| N6-N5-N12 | 113.9 |
| N5-N6-N7 | 106.1 |
| N6-N7-C8 | 106.4 |
| N7-C8-C9 | 120.3 |
| N7-C8-N12 | 112.0 |
| C9-C8-N12 | 127.7 |
| C8-C9-N10 | 129.0 |
| C9-N10-O11 | 112.5 |
| C8-N12-N5 | 101.5 |

**NCCC(=O)C(=O)Cc1cccs1**

| bond | length (Å) |
| --- | --- |
| N1-C2 | 1.461 |
| C2-C3 | 1.516 |
| C3-C4 | 1.500 |
| C4=O5 | 1.212 |
| C4-C6 | 1.539 |
| C6=O7 | 1.209 |
| C6-C8 | 1.512 |
| C8-C9 | 1.501 |
| C9:C10 | 1.368 |
| C10:C11 | 1.422 |
| C11:C12 | 1.365 |
| C12:S13 | 1.711 |
| S13:C9 | 1.721 |
| N1-H14 | 1.010 |
| N1-H15 | 1.011 |
| C2-H16 | 1.095 |
| C2-H17 | 1.089 |
| C3-H18 | 1.093 |
| C3-H19 | 1.092 |
| C8-H20 | 1.088 |
| C8-H21 | 1.089 |
| C10-H22 | 1.080 |
| C11-H23 | 1.079 |
| C12-H24 | 1.077 |

| angle | value (degrees) |
| --- | --- |
| N1-C2-C3 | 110.3 |
| C2-C3-C4 | 113.0 |
| C3-C4-O5 | 124.5 |
| C3-C4-C6 | 116.5 |
| O5-C4-C6 | 118.9 |
| C4-C6-O7 | 119.6 |
| C4-C6-C8 | 116.4 |
| O7-C6-C8 | 124.0 |
| C6-C8-C9 | 109.2 |
| C8-C9-C10 | 128.1 |
| C8-C9-S13 | 120.9 |
| C10-C9-S13 | 110.9 |
| C9-C10-C11 | 112.8 |
| C10-C11-C12 | 112.4 |

**Cc1nnc2nc(OCO)c([N+](=O)[O-])nc2n1**

| bond | length (Å) |
| --- | --- |
| C1-C2 | 1.491 |
| C2:N3 | 1.367 |
| N3:N4 | 1.300 |
| N4:C5 | 1.351 |
| C5:N6 | 1.365 |
| N6:C7 | 1.298 |
| C7-O8 | 1.321 |
| O8-C9 | 1.454 |
| C9-O10 | 1.371 |
| C7:C11 | 1.444 |
| C11-N12 | 1.472 |
| N12=O13 | 1.218 |
| N12-O14 | 1.216 |
| C11:N15 | 1.281 |
| N15:C16 | 1.373 |
| C16:N17 | 1.336 |
| N17:C2 | 1.320 |
| C16:C5 | 1.401 |
| C1-H18 | 1.085 |
| C1-H19 | 1.088 |
| C1-H20 | 1.089 |
| C9-H21 | 1.089 |
| C9-H22 | 1.082 |
| O10-H23 | 0.963 |

| angle | value (degrees) |
| --- | --- |
| C1-C2-N3 | 115.2 |
| C1-C2-N17 | 119.3 |
| N3-C2-N17 | 125.5 |
| C2-N3-N4 | 119.7 |
| N3-N4-C5 | 118.1 |
| N4-C5-N6 | 116.6 |
| N4-C5-C16 | 120.7 |
| N6-C5-C16 | 122.7 |
| C5-N6-C7 | 115.9 |
| N6-C7-O8 | 123.0 |
| N6-C7-C11 | 120.6 |
| O8-C7-C11 | 116.4 |
| C7-O8-C9 | 115.2 |
| O8-C9-O10 | 112.3 |

**CC(C)c1nc(Cl)co1**

| bond | length (Å) |
| --- | --- |
| C1-C2 | 1.528 |
| C2-C3 | 1.528 |
| C2-C4 | 1.488 |
| C4:N5 | 1.295 |
| N5:C6 | 1.381 |
| C6-Cl7 | 1.702 |
| C6:C8 | 1.348 |
| C8:O9 | 1.368 |
| O9:C4 | 1.356 |
| C1-H10 | 1.089 |
| C1-H11 | 1.089 |
| C1-H12 | 1.089 |
| C2-H13 | 1.090 |
| C3-H14 | 1.089 |
| C3-H15 | 1.089 |
| C3-H16 | 1.090 |
| C8-H17 | 1.072 |

| angle | value (degrees) |
| --- | --- |
| C1-C2-C3 | 111.1 |
| C1-C2-C4 | 110.8 |
| C3-C2-C4 | 110.7 |
| C2-C4-N5 | 128.1 |
| C2-C4-O9 | 117.8 |
| N5-C4-O9 | 114.1 |
| C4-N5-C6 | 103.9 |
| N5-C6-Cl7 | 121.9 |
| N5-C6-C8 | 110.2 |
| Cl7-C6-C8 | 127.9 |
| C6-C8-O9 | 107.0 |
| C8-O9-C4 | 104.8 |

**COc1c(C(C)(C)C)cc2c(ncn2P(C)C)c1CO**

| bond | length (Å) |
| --- | --- |
| C1-O2 | 1.428 |
| O2-C3 | 1.381 |
| C3:C4 | 1.425 |
| C4-C5 | 1.533 |
| C5-C6 | 1.535 |
| C5-C7 | 1.534 |
| C5-C8 | 1.530 |
| C4:C9 | 1.393 |
| C9:C10 | 1.393 |
| C10:C11 | 1.392 |
| C11:N12 | 1.389 |
| N12:C13 | 1.304 |
| C13:N14 | 1.380 |
| N14-P15 | 1.734 |
| P15-C16 | 1.828 |
| P15-C17 | 1.828 |
| C11:C18 | 1.395 |
| C18-C19 | 1.504 |
| C19-O20 | 1.420 |
| C18:C3 | 1.390 |
| N14:C10 | 1.397 |
| C1-H21 | 1.091 |
| C1-H22 | 1.087 |
| C1-H23 | 1.089 |
| C6-H24 | 1.092 |
| C6-H25 | 1.091 |
| C6-H26 | 1.087 |
| C7-H27 | 1.085 |
| C7-H28 | 1.091 |
| C7-H29 | 1.091 |
| C8-H30 | 1.091 |
| C8-H31 | 1.091 |
| C8-H32 | 1.090 |
| C9-H33 | 1.076 |
| C13-H34 | 1.078 |
| C16-H35 | 1.091 |
| C16-H36 | 1.089 |
| C16-H37 | 1.088 |
| C17-H38 | 1.088 |
| C17-H39 | 1.090 |
| C17-H40 | 1.089 |
| C19-H41 | 1.085 |
| C19-H42 | 1.093 |
| O20-H43 | 0.963 |

| angle | value (degrees) |
| --- | --- |
| C1-O2-C3 | 112.7 |
| O2-C3-C4 | 119.0 |
| O2-C3-C18 | 118.3 |
| C4-C3-C18 | 122.6 |
| C3-C4-C5 | 121.5 |
| C3-C4-C9 | 118.4 |
| C5-C4-C9 | 120.1 |
| C4-C5-C6 | 109.3 |
| C4-C5-C7 | 111.8 |
| C4-C5-C8 | 111.6 |
| C6-C5-C7 | 109.6 |
| C6-C5-C8 | 107.4 |
| C7-C5-C8 | 107.0 |
| C4-C9-C10 | 119.2 |

**CO[C@H]1CC[C@H](/N=C\c2ccccc2[P@](C)C[N+](=O)[O-])C[C@H]1NN**

| bond | length (Å) |
| --- | --- |
| C1-O2 | 1.409 |
| O2-C3 | 1.426 |
| C3-C4 | 1.524 |
| C4-C5 | 1.525 |
| C5-C6 | 1.527 |
| C6-N7 | 1.468 |
| N7=C8 | 1.273 |
| C8-C9 | 1.490 |
| C9:C10 | 1.396 |
| C10:C11 | 1.390 |
| C11:C12 | 1.387 |
| C12:C13 | 1.390 |
| C13:C14 | 1.400 |
| C14-P15 | 1.838 |
| P15-C16 | 1.836 |
| P15-C17 | 1.861 |
| C17-N18 | 1.490 |
| N18=O19 | 1.226 |
| N18-O20 | 1.219 |
| C6-C21 | 1.531 |
| C21-C22 | 1.528 |
| C22-N23 | 1.457 |
| N23-N24 | 1.433 |
| C22-C3 | 1.520 |
| C14:C9 | 1.410 |
| C1-H25 | 1.094 |
| C1-H26 | 1.087 |
| C1-H27 | 1.093 |
| C3-H28 | 1.096 |
| C4-H29 | 1.091 |
| C4-H30 | 1.091 |
| C5-H31 | 1.091 |
| C5-H32 | 1.092 |
| C6-H33 | 1.090 |
| C8-H34 | 1.089 |
| C10-H35 | 1.081 |
| C11-H36 | 1.081 |
| C12-H37 | 1.081 |
| C13-H38 | 1.082 |
| C16-H39 | 1.089 |
| C16-H40 | 1.088 |
| C16-H41 | 1.089 |
| C17-H42 | 1.090 |
| C17-H43 | 1.086 |
| C21-H44 | 1.093 |
| C21-H45 | 1.091 |
| C22-H46 | 1.092 |
| N23-H47 | 1.013 |
| N24-H48 | 1.010 |
| N24-H49 | 1.013 |

| angle | value (degrees) |
| --- | --- |
| C1-O2-C3 | 113.2 |
| O2-C3-C4 | 112.4 |
| O2-C3-C22 | 106.5 |
| C4-C3-C22 | 110.2 |
| C3-C4-C5 | 111.5 |
| C4-C5-C6 | 111.4 |
| C5-C6-N7 | 108.1 |
| C5-C6-C21 | 110.1 |
| N7-C6-C21 | 110.4 |
| C6-N7-C8 | 121.3 |
| N7-C8-C9 | 128.9 |
| C8-C9-C10 | 119.1 |
| C8-C9-C14 | 121.5 |
| C10-C9-C14 | 119.4 |